## Bonds broken and formed (calculated, isolated molecules, 298.15 K, bond dissociation enthalpies in kcal/mol, from a machine-learned potential, ±0.5 kcal/mol)

OB(O)N1CCN=N1 + ClCl -> Cl + OB(O)N1CC(Cl)N=N1: ΔH -35.0 kcal/mol
  broken: H-C in OB(O)N1CCN=N1 81.7, Cl-Cl in ClCl 57.8
  formed: H-Cl in Cl 103.0, C-Cl in OB(O)N1CC(Cl)N=N1 71.5